Calculated geometry (gas phase, Å, at the energy minimum)

34
C12H18N2OS
C 1.712 0.583 2.385
C -2.655 0.111 -1.955
N -1.598 -1.764 -4.708
H 2.621 -0.123 -1.640
H 2.254 0.877 4.568
O 1.863 1.706 -1.310
H 0.783 -1.112 4.218
H -2.300 1.134 -3.798
C -1.699 -0.830 -4.034
C -0.284 -0.369 -0.623
H -3.640 -0.259 -2.231
C -0.408 0.893 -2.826
C 0.359 -0.163 3.885
C 0.326 -0.093 2.341
H 0.661 -2.118 -0.283
C 0.186 -1.385 1.571
H 0.558 -1.016 -2.485
C 0.398 -0.071 -1.959
H 2.499 -0.168 2.304
S -1.939 -1.131 -0.861
H -0.565 0.024 4.427
C -1.800 0.371 -3.197
H -0.832 -1.781 1.684
H 0.148 1.115 -3.736
H 0.978 1.935 3.943
H -0.526 1.834 -2.286
N 0.569 -1.215 0.168
H -0.423 0.578 -0.098
H -2.780 1.051 -1.416
C 1.432 0.949 3.860
C 1.746 0.543 -1.616
H 0.874 -2.119 1.994
H -0.434 0.629 2.034
H 1.916 1.384 1.679
SMILES: N#C[C@H]1CS[C@@H](NCC2CCC2)[C@H](C=O)C1

20
C7H9NO3
C 0.046 0.617 -1.147
O -0.587 0.345 1.066
H -1.336 -1.291 2.101
O -1.408 -0.121 4.480
H 0.302 -0.816 2.540
C 0.602 0.311 -2.333
O 0.420 -1.411 0.093
C 1.772 -1.080 -3.942
H -0.412 1.585 -1.007
C -0.678 -0.439 2.258
C 0.006 -0.281 0.019
H 2.267 -1.994 -4.234
N -1.474 1.694 3.122
H 1.331 -1.710 -1.976
H 0.557 1.072 -3.105
C 1.263 -0.924 -2.712
H -1.315 2.064 2.205
H -1.834 2.275 3.856
C -1.226 0.395 3.396
H 1.704 -0.291 -4.680
SMILES: C=C/C=C\C(=O)OCC(N)=O

37
C12H17N5O3
N 1.089 -1.585 0.980
H 0.513 1.243 2.430
C -0.705 -1.670 1.977
H 3.713 -0.213 -0.524
C 0.871 2.691 -0.265
C -1.175 0.252 3.174
H -2.611 -1.429 3.078
O 2.559 -2.417 -0.532
C -0.068 -2.537 0.847
N 1.768 2.015 0.451
H 0.491 3.644 0.053
C 0.171 -0.549 1.513
H -0.222 -2.035 2.886
N 1.978 0.917 -0.273
H -2.393 1.786 -4.074
H -0.265 -0.023 0.652
H -1.329 0.857 -5.167
H -0.001 -2.917 -1.261
H -1.667 1.211 3.018
H -1.107 2.618 -4.962
C -1.389 1.688 -4.476
C 0.569 1.947 -1.410
H 3.203 0.120 1.157
H -1.163 0.047 4.242
O -1.027 3.327 -2.453
N 1.290 0.821 -1.390
C -0.702 -2.525 -0.526
H 0.194 -3.548 1.150
C -0.388 2.304 -2.472
H -0.986 -1.518 -0.830
C -1.932 -0.901 2.412
C 2.870 -0.145 0.157
C 2.151 -1.493 0.145
N 0.257 0.295 2.673
H -1.593 -3.151 -0.524
H -2.499 -0.508 1.569
O -0.463 1.378 -3.426
SMILES: COC(=O)c1cnn(CC(=O)N2[C@H](C)[C@@H]3CCN[C@H]32)n1

37
C12H17N5O3
N 0.682 -0.170 2.111
H -1.812 0.786 -3.742
C -0.565 2.115 -2.490
H -0.495 -1.978 -1.258
C 0.202 -1.564 -1.991
N 1.582 0.484 1.409
C 0.378 2.031 2.137
H -1.173 2.848 -1.962
N 1.271 -0.791 -1.266
H -2.573 -2.046 4.760
H 1.381 -2.172 -3.671
N 1.453 1.809 1.382
H 3.286 -0.714 1.375
H 1.184 -3.415 -2.428
H -0.255 2.551 -3.437
C -1.284 0.569 3.442
H 0.504 0.021 -3.329
C 0.683 -2.610 -2.959
O -1.450 -0.714 3.753
C 2.030 -1.274 -0.248
C 2.625 -0.211 0.675
N 0.674 1.768 -1.688
H -2.530 -0.421 5.503
H 0.759 2.378 -0.886
C -0.105 0.800 2.590
C 0.400 0.412 -1.306
H -3.504 -0.697 4.049
H -2.163 0.660 -2.009
H -0.281 0.345 -0.444
H 0.008 3.023 2.323
H 3.161 0.549 0.113
O 2.287 -2.451 -0.097
C -1.373 0.789 -2.748
C -2.595 -0.979 4.573
O -2.008 1.465 3.804
C -0.223 -0.171 -2.534
H -0.165 -3.022 -3.507
SMILES: COC(=O)c1cnn(CC(=O)N2[C@H]3NCC[C@@H]3[C@H]2C)n1